## Calculated conformers of C1CC(N2CCN=N2)C1 (isolated molecules, atoms numbered as in the SMILES, hydrogens last, ±0.1 kcal/mol)

| conformer | shape | relative energy (kcal/mol) |
| --- | --- | --- |
| 1 | C2-C3-N4-C5 72° | 0.00 |
| 2 | C2-C3-N4-C5 49° | 0.50 |
| 3 | C2-C3-N4-C5 171° | 0.98 |
| 4 | C2-C3-N4-C5 73° | 1.37 |
| 5 | C2-C3-N4-C5 57° | 2.34 |